**Isomers of C16H30N4O4, calculated (isolated molecules, 298.15 K, ±1.4 kJ/mol)**

isomer: ΔH relative to the lowest isomer listed (kJ/mol)
CO[C@@H]1C[C@H]2[C@@H](NC(=O)[C@@H]3CCNN3)C[C@H](O)N[C@@H]2C[C@]1(C)CO: 10
CO[C@@H]1C[C@@H]2[C@H](C[C@]1(C)CO)N[C@H](O)C[C@H]2NC(=O)[C@H]1CCNN1: 30
CO[C@@H]1C[C@H]2[C@@H](NC(=O)[C@H]3CCNN3)C[C@@H](O)N[C@@H]2C[C@@]1(C)CO: 0
CO[C@@H]1C[C@@H]2[C@@H](NC(=O)[C@@H]3CCNN3)C[C@@H](O)N[C@@H]2C[C@]1(C)CO: 28